Distorted molecules, computed positions (Å) and forces (eV/Å, ±0.009). Atoms in the order of the SMILES, hydrogens last

C#CCC[C@H](COC)C(=O)O

Energy above the relaxed shape: 3.97 eV

C1: at (-3.47, 0.53, 0.98); force (0.05, 0.01, -0.03)
C2: at (-2.65, 0.82, 0.15); force (-0.04, 0.00, 0.05)
C3: at (-1.63, 1.13, -0.85); force (0.06, -0.03, 0.23)
C4: at (-0.83, -0.10, -1.29); force (0.25, -0.42, -0.49)
C5: at (-0.19, -0.85, -0.13); force (-2.71, 4.20, 3.11)
C6: at (0.66, 0.02, 0.77); force (-0.21, 1.31, 0.75)
O7: at (1.66, 0.62, -0.03); force (-0.14, -0.18, -0.03)
C8: at (2.54, 1.40, 0.75); force (-0.01, 0.04, 0.06)
C9: at (0.58, -1.92, -0.31); force (1.41, -5.45, -16.91)
O10: at (0.68, -2.37, -1.81); force (-0.67, 2.25, 6.60)
O11: at (1.22, -2.70, 0.34); force (2.83, -2.58, 7.16)
H12: at (-4.21, 0.29, 1.71); force (-0.01, 0.00, 0.00)
H13: at (-0.95, 1.89, -0.45); force (-0.02, 0.02, 0.01)
H14: at (-2.11, 1.57, -1.72); force (0.04, -0.06, -0.02)
H15: at (-0.05, 0.22, -1.98); force (0.00, -0.12, 0.04)
H16: at (-1.48, -0.78, -1.84); force (0.10, -0.03, 0.03)
H17: at (-0.98, -1.28, 0.50); force (-0.51, 0.50, 0.40)
H18: at (1.12, -0.58, 1.56); force (0.00, 0.03, 0.07)
H19: at (0.04, 0.79, 1.24); force (0.11, 0.02, 0.06)
H20: at (3.26, 1.85, 0.08); force (-0.01, -0.03, -0.01)
H21: at (3.06, 0.78, 1.49); force (0.01, 0.00, 0.01)
H22: at (2.00, 2.19, 1.28); force (0.01, 0.00, 0.00)
H23: at (1.69, -3.43, -0.09); force (-0.53, 0.54, -1.08)

O=C(CO)[C@H](O)CCO

Energy above the relaxed shape: 2.19 eV

O1: at (-1.64, 0.80, 1.02); force (-0.31, 0.27, 0.37)
C2: at (-1.07, 0.40, 0.03); force (-0.85, 4.95, -0.33)
C3: at (-0.75, 1.42, -1.10); force (-0.05, 0.94, -0.22)
O4: at (-1.43, 2.75, -0.88); force (-0.11, -3.60, 2.73)
C5: at (-0.77, -0.94, -0.15); force (2.73, -6.76, 1.82)
O6: at (-1.01, -1.74, 1.13); force (-1.67, 2.28, -0.46)
C7: at (0.79, -1.27, -0.39); force (-1.39, 5.55, -1.83)
C8: at (1.74, -0.80, 0.65); force (-3.99, 1.10, 4.46)
O9: at (1.63, 0.65, 0.83); force (-2.51, -3.02, -8.01)
H10: at (-1.09, 0.95, -2.06); force (0.30, 0.69, 0.68)
H11: at (0.37, 1.57, -1.12); force (-1.33, -0.08, -0.03)
H12: at (-1.86, 2.53, 0.06); force (1.17, 0.94, -2.69)
H13: at (-1.33, -1.40, -1.01); force (0.34, 0.46, 0.94)
H14: at (-1.60, -1.19, 1.77); force (1.56, -1.13, -2.11)
H15: at (1.04, -0.62, -1.30); force (-0.17, -0.97, 0.73)
H16: at (0.97, -2.23, -0.68); force (0.11, -3.02, -0.53)
H17: at (1.34, -1.23, 1.68); force (1.24, 0.38, -1.98)
H18: at (2.72, -1.06, 0.47); force (2.42, -0.82, -0.55)
H19: at (1.91, 0.90, 1.60); force (2.51, 1.86, 6.99)

CS(=O)(=O)[C@H]1C[C@@H]1/C=C\C(=O)O

Energy above the relaxed shape: 1.14 eV

C1: at (1.88, 0.25, 1.63); force (0.00, -0.01, 0.01)
S2: at (0.66, -0.91, 2.14); force (0.02, -0.03, 0.00)
O3: at (1.33, -2.04, 2.73); force (-0.01, 0.02, -0.01)
O4: at (-0.35, -0.21, 2.88); force (0.00, 0.00, 0.01)
C5: at (-0.06, -1.43, 0.63); force (-0.01, 0.00, -0.02)
C6: at (-1.54, -1.60, 0.59); force (0.01, -0.01, -0.03)
C7: at (-0.92, -0.42, -0.10); force (0.01, -0.02, 0.00)
C8: at (-0.83, -0.40, -1.56); force (0.00, 0.06, 0.03)
C9: at (-0.52, 0.65, -2.34); force (-0.02, -0.04, -0.13)
C10: at (-0.15, 1.98, -1.82); force (0.15, 0.69, 0.04)
O11: at (0.11, 2.26, -0.67); force (0.02, -0.09, 0.21)
O12: at (-0.12, 2.89, -2.81); force (1.34, 4.52, 2.00)
H13: at (2.61, -0.26, 1.00); force (0.00, 0.00, 0.00)
H14: at (2.36, 0.61, 2.54); force (0.00, 0.00, 0.00)
H15: at (1.39, 1.07, 1.10); force (0.00, 0.01, -0.01)
H16: at (0.57, -2.10, 0.05); force (-0.01, 0.01, 0.01)
H17: at (-2.08, -1.40, 1.50); force (-0.01, 0.00, 0.02)
H18: at (-1.92, -2.41, -0.03); force (0.01, 0.01, 0.01)
H19: at (-1.02, 0.53, 0.40); force (0.00, 0.01, 0.00)
H20: at (-1.04, -1.34, -2.06); force (0.00, -0.02, -0.02)
H21: at (-0.52, 0.55, -3.41); force (0.00, -0.02, 0.00)
H22: at (0.22, 3.98, -2.27); force (-1.50, -5.09, -2.13)

O/N=C(\Cc1ccccc1)CC1CCC1

Energy above the relaxed shape: 1.67 eV

O1: at (-0.62, -2.89, -1.57); force (3.77, 3.21, 4.60)
N2: at (-0.99, -1.50, -1.58); force (1.16, -0.43, 0.96)
C3: at (-0.27, -0.80, -0.73); force (-1.90, 0.18, -2.61)
C4: at (0.78, -1.21, 0.19); force (-1.30, -2.81, 2.05)
C5: at (0.17, -1.31, 1.63); force (-1.05, -0.78, -0.97)
C6: at (-0.92, -2.21, 1.89); force (1.78, 1.40, -0.16)
C7: at (-1.46, -2.20, 3.19); force (-0.29, -1.45, -2.77)
C8: at (-0.95, -1.43, 4.15); force (0.28, 0.53, 0.16)
C9: at (0.09, -0.61, 3.85); force (-0.34, 1.21, 4.70)
C10: at (0.63, -0.52, 2.68); force (3.38, 0.59, -5.98)
C11: at (-0.60, 0.65, -0.79); force (-0.88, 1.58, -0.16)
C12: at (0.46, 1.52, -1.41); force (3.08, 0.12, -0.35)
C13: at (0.73, 1.38, -2.97); force (-0.15, -1.39, 0.35)
C14: at (0.96, 2.87, -3.03); force (2.45, 0.57, 0.18)
C15: at (0.24, 3.04, -1.74); force (1.55, 0.04, 2.99)
H16: at (-1.11, -3.32, -2.15); force (-3.61, -2.17, -4.07)
H17: at (1.61, -0.57, 0.17); force (0.99, 0.87, -0.01)
H18: at (1.07, -2.24, -0.03); force (0.34, 0.24, -0.28)
H19: at (-1.22, -2.87, 1.08); force (-0.33, 0.07, 0.29)
H20: at (-2.25, -2.86, 3.36); force (-1.10, -0.82, 0.45)
H21: at (-1.33, -1.42, 5.12); force (-0.73, -0.13, 1.59)
H22: at (0.48, -0.03, 4.65); force (0.28, 0.45, 0.54)
H23: at (1.53, 0.11, 2.37); force (-1.30, -0.50, 1.07)
H24: at (-1.54, 0.88, -1.37); force (0.75, -0.68, 0.68)
H25: at (-0.72, 1.01, 0.23); force (-0.31, -0.06, 0.19)
H26: at (1.50, 1.45, -0.85); force (-1.97, -0.06, -0.99)
H27: at (1.56, 0.75, -3.31); force (-0.26, -0.04, 0.17)
H28: at (-0.20, 1.02, -3.43); force (0.38, 0.35, -0.01)
H29: at (0.59, 3.43, -3.82); force (-0.77, 0.71, -1.60)
H30: at (2.07, 3.15, -2.98); force (-1.44, -0.59, 0.20)
H31: at (-0.78, 3.21, -1.84); force (-2.07, 0.49, -0.45)
H32: at (0.64, 3.78, -0.99); force (-0.40, -0.71, -0.77)

C[C@H]1C(=O)N[C@@H]1C#N

Energy above the relaxed shape: 1.50 eV

C1: at (-0.40, 1.17, 1.30); force (-0.02, 0.00, -0.01)
C2: at (-0.21, 0.58, -0.08); force (0.00, -0.05, 0.00)
C3: at (1.25, 0.48, -0.57); force (0.02, 0.04, 0.01)
O4: at (2.14, 1.26, -0.75); force (0.00, 0.00, 0.00)
N5: at (1.16, -0.88, -0.69); force (0.00, -0.05, -0.01)
C6: at (-0.20, -0.98, -0.19); force (-0.05, 0.01, -0.02)
C7: at (-1.17, -1.56, -1.12); force (16.87, 10.03, 16.03)
N8: at (-1.85, -1.96, -1.77); force (-16.86, -10.03, -16.02)
H9: at (-1.43, 1.07, 1.62); force (0.02, 0.00, 0.00)
H10: at (0.24, 0.68, 2.02); force (0.00, 0.00, 0.00)
H11: at (-0.14, 2.23, 1.28); force (0.00, 0.00, 0.00)
H12: at (-0.85, 1.04, -0.82); force (0.01, 0.00, 0.00)
H13: at (1.83, -1.59, -0.93); force (0.00, 0.02, 0.01)
H14: at (-0.29, -1.48, 0.78); force (0.02, 0.02, 0.00)

C=C(C)N(C)C(=O)O

Energy above the relaxed shape: 0.22 eV

C1: at (-0.41, 0.80, -1.80); force (0.00, -0.02, 0.00)
C2: at (-0.07, 0.74, -0.51); force (0.01, 0.07, 0.02)
C3: at (0.24, 2.01, 0.24); force (0.02, 0.01, -0.03)
N4: at (0.00, -0.50, 0.16); force (0.03, -0.43, 0.24)
C5: at (-0.32, -1.69, -0.63); force (0.01, 0.00, 0.04)
C6: at (0.35, -0.62, 1.48); force (0.26, -0.32, 0.99)
O7: at (0.63, 0.28, 2.24); force (-0.03, 0.29, -0.18)
O8: at (0.37, -1.91, 1.97); force (-1.66, -0.16, -6.00)
H9: at (-0.65, -0.07, -2.40); force (0.00, 0.00, 0.00)
H10: at (-0.46, 1.76, -2.28); force (0.00, -0.01, 0.02)
H11: at (0.13, 2.84, -0.46); force (0.00, -0.01, 0.01)
H12: at (1.25, 2.00, 0.63); force (-0.01, 0.00, 0.00)
H13: at (-0.43, 2.16, 1.08); force (-0.01, 0.00, 0.02)
H14: at (0.37, -1.76, -1.47); force (0.00, 0.00, 0.02)
H15: at (-1.34, -1.61, -1.01); force (0.01, -0.01, 0.01)
H16: at (-0.23, -2.57, -0.01); force (0.02, -0.02, 0.07)
H17: at (0.60, -1.85, 2.82); force (1.37, 0.61, 4.79)